Computed reaction enthalpies from bond strengths (isolated molecules, 298.15 K, bond dissociation enthalpies in kJ/mol, from a machine-learned potential, ±2 kJ/mol):

C#Cc1cccc(C(=O)NCC(=O)O)c1 + C -> CC(=O)O + C#Cc1cccc(C(=O)NC)c1: ΔH 14.7 kJ/mol
  broken: C-C in C#Cc1cccc(C(=O)NCC(=O)O)c1 359.8, C-H in C 438.0
  formed: C-C in CC(=O)O 392.3, C-H in C#Cc1cccc(C(=O)NC)c1 390.8

N#CC1CCC(N)C(C2CC2)C1 + CCl -> CC1CCC(C#N)CC1C1CC1 + NCl: ΔH 91.6 kJ/mol
  broken: C-N in N#CC1CCC(N)C(C2CC2)C1 364.0, C-Cl in CCl 349.7
  formed: C-C in CC1CCC(C#N)CC1C1CC1 365.7, N-Cl in NCl 256.4

CC(C)CC(O)CC(C)(C)C + [H][H] -> C + CC(C)CC(O)CC(C)C: ΔH -48.7 kJ/mol
  broken: C-C in CC(C)CC(O)CC(C)(C)C 354.6, H-H in [H][H] 435.4
  formed: C-H in C 438.0, C-H in CC(C)CC(O)CC(C)C 400.7